Enthalpies of isomers, computed (isolated molecules, 298.15 K)

**C7H12O (±0.8 kJ/mol)**

{"isomer": "C[C@H]1CC[C@@H](C)C1=O", "enthalpy_above_the_lowest_of_these_kj_per_mol": 3.5}
{"isomer": "C[C@H]1CC[C@H](C)C1=O", "enthalpy_above_the_lowest_of_these_kj_per_mol": 0.0}

**C5H10BrNO2 (±1.7 kJ/mol)**

{"isomer": "CC(C)[C@H](NBr)C(=O)O", "enthalpy_above_the_lowest_of_these_kj_per_mol": 81.6}
{"isomer": "CON1CCO[C@H](Br)C1", "enthalpy_above_the_lowest_of_these_kj_per_mol": 280.2}
{"isomer": "C[C@H]1C[C@](Br)(CO)NO1", "enthalpy_above_the_lowest_of_these_kj_per_mol": 215.9}
{"isomer": "CCO[C@H]1[C@H](Br)[C@@H]1NO", "enthalpy_above_the_lowest_of_these_kj_per_mol": 359.2}
{"isomer": "CO[C@H]1CN(Br)CCO1", "enthalpy_above_the_lowest_of_these_kj_per_mol": 226.9}
{"isomer": "OC[C@H]1CN(Br)CCO1", "enthalpy_above_the_lowest_of_these_kj_per_mol": 201.9}
{"isomer": "C[C@]1(O)CCO[C@@H](Br)N1", "enthalpy_above_the_lowest_of_these_kj_per_mol": 46.4}
{"isomer": "CCCOC(=O)[C@H](N)Br", "enthalpy_above_the_lowest_of_these_kj_per_mol": 24.5}
{"isomer": "OCN1CCO[C@H](Br)C1", "enthalpy_above_the_lowest_of_these_kj_per_mol": 128.7}
{"isomer": "CC[C@H](N)C(=O)OCBr", "enthalpy_above_the_lowest_of_these_kj_per_mol": 45.6}
{"isomer": "CC(C)N[C@H](Br)C(=O)O", "enthalpy_above_the_lowest_of_these_kj_per_mol": 0.0}

**C11H9NO (±1 kJ/mol)**

{"isomer": "C#C/C=C/[C@H](C=O)c1ccncc1", "enthalpy_above_the_lowest_of_these_kj_per_mol": 4.3}
{"isomer": "C#C/C=C\\[C@H](C=O)c1ccncc1", "enthalpy_above_the_lowest_of_these_kj_per_mol": 0.0}

**C6H5BrO2 (±0.8 kJ/mol)**

{"isomer": "C#C/C(O)=C\\C(=O)CBr", "enthalpy_above_the_lowest_of_these_kj_per_mol": 37.3}
{"isomer": "C#C/C(O)=C/C(=O)CBr", "enthalpy_above_the_lowest_of_these_kj_per_mol": 0.0}

**C15H21N3O3S2 (±4 kJ/mol)**

{"isomer": "O=S(=O)([C@H]1CC[C@H]2CCOC[C@@H]2SC1)[C@H]1Cc2cncnc2N1", "enthalpy_above_the_lowest_of_these_kj_per_mol": 0.0}
{"isomer": "O=C(C[C@]1(COc2nnsn2)CCCCS1)[C@H]1C[C@@H]2CCO[C@@H]21", "enthalpy_above_the_lowest_of_these_kj_per_mol": 163.9}
{"isomer": "O=S(=O)(N[C@H]1OCS[C@H]2NC[C@@H]3CCCC[C@]312)c1ccncc1", "enthalpy_above_the_lowest_of_these_kj_per_mol": 22.7}
{"isomer": "C=C[C@]1(CC(=O)[C@H]2Cc3ncsc3CN2)CCC[C@H]1S(N)(=O)=O", "enthalpy_above_the_lowest_of_these_kj_per_mol": 22.5}

**C11H16O3 (±1 kJ/mol)**

{"isomer": "C=C[C@H](OC(=O)C[C@H]1CO1)C1CCC1", "enthalpy_above_the_lowest_of_these_kj_per_mol": 0.0}
{"isomer": "C=C[C@H](OC(=O)C[C@@H]1CO1)C1CCC1", "enthalpy_above_the_lowest_of_these_kj_per_mol": 0.5}

**C5H9FS (±1.4 kJ/mol)**

{"isomer": "FC[C@H]1CC[C@@H]1S", "enthalpy_above_the_lowest_of_these_kj_per_mol": 85.2}
{"isomer": "FCSCC1CC1", "enthalpy_above_the_lowest_of_these_kj_per_mol": 114.0}
{"isomer": "F[C@H](CS)C1CC1", "enthalpy_above_the_lowest_of_these_kj_per_mol": 88.4}
{"isomer": "CS/C=C\\CCF", "enthalpy_above_the_lowest_of_these_kj_per_mol": 78.2}
{"isomer": "F[C@H]1CCC[C@@H]1S", "enthalpy_above_the_lowest_of_these_kj_per_mol": 0.3}
{"isomer": "CCCC(=S)CF", "enthalpy_above_the_lowest_of_these_kj_per_mol": 66.7}
{"isomer": "CS/C(C)=C\\CF", "enthalpy_above_the_lowest_of_these_kj_per_mol": 72.8}
{"isomer": "CSC/C=C/CF", "enthalpy_above_the_lowest_of_these_kj_per_mol": 81.4}
{"isomer": "CS[C@H]1C[C@@H]1CF", "enthalpy_above_the_lowest_of_these_kj_per_mol": 104.2}
{"isomer": "CS/C=C(\\C)CF", "enthalpy_above_the_lowest_of_these_kj_per_mol": 68.7}
{"isomer": "C=CCCSCF", "enthalpy_above_the_lowest_of_these_kj_per_mol": 91.1}
{"isomer": "F[C@H]1CC[C@H](S)C1", "enthalpy_above_the_lowest_of_these_kj_per_mol": 0.0}

**C8H12O (±0.8 kJ/mol)**

{"isomer": "C/C=C/[C@H](C=O)C1CC1", "enthalpy_above_the_lowest_of_these_kj_per_mol": 0.0}
{"isomer": "C/C=C\\[C@H](C=O)C1CC1", "enthalpy_above_the_lowest_of_these_kj_per_mol": 3.8}